## Proton affinities of COOc1ncccc1C(=O)OC, calculated (gas phase, 298.15 K, from a machine-learned potential, ±0.6 kcal/mol)

| ion formed | atom | proton affinity (kcal/mol) |
| --- | --- | --- |
| COOc1[nH+]cccc1C(=O)OC | N | 225.1 |
| COOc1ncccc1C(=[OH+])OC | O | 211.3 |